## Acidities (calculated, gas phase, 298.15 K, machine-learned potential, ±0.02 eV)

### NC(O)c1ccccc1

ion formed: atom | deprotonation enthalpy (eV)
NC([O-])c1ccccc1: O | 15.772
[NH-]C(O)c1ccccc1: N | 16.332

### O=CCc1ccccc1

O=C[CH-]c1ccccc1: C | 15.051

### OC(S)c1ccccc1

OC([S-])c1ccccc1: S | 14.777

### CC(=O)c1ccccc1 (acetophenone)

[CH2-]C(=O)c1ccccc1: C | 15.735